**Bond strengths (computed, gas phase, 298.15 K, some bonds left out, ±2 kJ/mol)**

C#CC1CCOCC1S(N)(=O)=O:

bond	radicals formed	bond dissociation enthalpy (kJ/mol)
C-C	[C]#C + NS(=O)(=O)C1[CH]CCOC1	510.8
C-S	C#CC1[CH]COCC1 + N[S](=O)=O	313.0
N-S	C#CC1CCOCC1[S](=O)=O + amino radical ([NH2])	320.9
C-H	[C]#CC1CCOCC1S(N)(=O)=O + hydrogen atom ([H])	558.4
C-H	C#C[C]1CCOCC1S(N)(=O)=O + hydrogen atom ([H])	364.5
C-H	C#CC1[CH]COCC1S(N)(=O)=O + hydrogen atom ([H])	424.8
C-H	C#CC1C[CH]OCC1S(N)(=O)=O + hydrogen atom ([H])	405.4
C-H	C#CC1CCO[CH]C1S(N)(=O)=O + hydrogen atom ([H])	399.7
C-H	C#CC1CCOC[C]1S(N)(=O)=O + hydrogen atom ([H])	415.9
N-H	C#CC1CCOCC1S([NH])(=O)=O + hydrogen atom ([H])	448.7

C#CC1CCSC1N:

bond	radicals formed	bond dissociation enthalpy (kJ/mol)
C-C	[C]#C + NC1[CH]CCS1	516.1
C-N	C#CC1[CH]SCC1 + amino radical ([NH2])	336.8
C-H	[C]#CC1CCSC1N + hydrogen atom ([H])	557.5
C-H	C#C[C]1CCSC1N + hydrogen atom ([H])	369.3
C-H	C#CC1[CH]CSC1N + hydrogen atom ([H])	419.6
C-H	C#CC1C[CH]SC1N + hydrogen atom ([H])	384.9
C-H	C#CC1CCS[C]1N + hydrogen atom ([H])	378.1
N-H	C#CC1CCSC1[NH] + hydrogen atom ([H])	413.6

C#CC1CCSCS1:

bond	radicals formed	bond dissociation enthalpy (kJ/mol)
C-C	[C]#C + [CH]1CCSCS1	490.4
C-H	[C]#CC1CCSCS1 + hydrogen atom ([H])	554.6
C-H	C#C[C]1CCSCS1 + hydrogen atom ([H])	352.1
C-H	C#CC1[CH]CSCS1 + hydrogen atom ([H])	407.7
C-H	C#CC1C[CH]SCS1 + hydrogen atom ([H])	393.2
C-H	C#CC1CCS[CH]S1 + hydrogen atom ([H])	374.6

C#CC1CNCC2CCCC12C(N)=O:

bond	radicals formed	bond dissociation enthalpy (kJ/mol)
C-C	[C]#C + NC(=O)C12[CH]CNCC1CCC2	507.2
C-C	C#CC1CNCC2CCC[C]12 + N[C]=O	348.4
C-N	C#CC1CNCC2CCCC12[C]=O + amino radical ([NH2])	410.7
C-H	[C]#CC1CNCC2CCCC12C(N)=O + hydrogen atom ([H])	555.3
C-H	C#C[C]1CNCC2CCCC12C(N)=O + hydrogen atom ([H])	359.1
C-H	C#CC1[CH]NCC2CCCC12C(N)=O + hydrogen atom ([H])	387.9
N-H	C#CC1C[N]CC2CCCC12C(N)=O + hydrogen atom ([H])	400.1
C-H	C#CC1CN[CH]C2CCCC12C(N)=O + hydrogen atom ([H])	387.7
C-H	C#CC1CNC[C]2CCCC21C(N)=O + hydrogen atom ([H])	404.4
C-H	C#CC1CNCC2[CH]CCC12C(N)=O + hydrogen atom ([H])	408.6
C-H	C#CC1CNCC2C[CH]CC12C(N)=O + hydrogen atom ([H])	402.0
C-H	C#CC1CNCC2CC[CH]C12C(N)=O + hydrogen atom ([H])	399.8
N-H	C#CC1CNCC2CCCC12C([NH])=O + hydrogen atom ([H])	474.2

C#CC1CNCCc2ccccc21:

bond	radicals formed	bond dissociation enthalpy (kJ/mol)
C-C	[C]#C + [CH]1CNCCc2ccccc21	477.8
C-H	[C]#CC1CNCCc2ccccc21 + hydrogen atom ([H])	554.4
C-H	C#C[C]1CNCCc2ccccc21 + hydrogen atom ([H])	350.9
C-H	C#CC1[CH]NCCc2ccccc21 + hydrogen atom ([H])	392.9
N-H	C#CC1C[N]CCc2ccccc21 + hydrogen atom ([H])	404.5
C-H	C#CC1CN[CH]Cc2ccccc21 + hydrogen atom ([H])	390.9
C-H	C#CC1CNC[CH]c2ccccc21 + hydrogen atom ([H])	377.8
C-H	C#CC1CNCCc2[c]cccc21 + hydrogen atom ([H])	469.9
C-H	C#CC1CNCCc2c[c]ccc21 + hydrogen atom ([H])	471.7
C-H	C#CC1CNCCc2cc[c]cc21 + hydrogen atom ([H])	472.4
C-H	C#CC1CNCCc2ccc[c]c21 + hydrogen atom ([H])	469.9

C#CC1CSC([N+](=O)[O-])SCC1[Si](C)(C)C:

bond	radicals formed	bond dissociation enthalpy (kJ/mol)
C-C	[C]#C + C[Si](C)(C)C1[CH]CSC([N+](=O)[O-])SC1	496.4
C-Si	C#CC1[CH]CSC([N+](=O)[O-])SC1 + C[Si](C)C	358.7
C-Si	C#CC1CSC([N+](=O)[O-])SCC1[Si](C)C + methyl radical ([CH3])	391.0
C-H	[C]#CC1CSC([N+](=O)[O-])SCC1[Si](C)(C)C + hydrogen atom ([H])	558.6
C-H	C#C[C]1CSC([N+](=O)[O-])SCC1[Si](C)(C)C + hydrogen atom ([H])	337.8
C-H	C#CC1[CH]SC([N+](=O)[O-])SCC1[Si](C)(C)C + hydrogen atom ([H])	400.7
C-H	C#CC1CS[C]([N+](=O)[O-])SCC1[Si](C)(C)C + hydrogen atom ([H])	343.2
C-H	C#CC1CSC([N+](=O)[O-])S[CH]C1[Si](C)(C)C + hydrogen atom ([H])	387.9
C-H	C#CC1CSC([N+](=O)[O-])SC[C]1[Si](C)(C)C + hydrogen atom ([H])	385.6
C-H	C#CC1CSC([N+](=O)[O-])SCC1[Si]([CH2])(C)C + hydrogen atom ([H])	424.3

C#CC1CSCCC(C(=O)c2ccccc2)C1:

bond	radicals formed	bond dissociation enthalpy (kJ/mol)
C-C	[C]#C + O=C(c1ccccc1)C1C[CH]CSCC1	511.9
C-C	C#CC1C[CH]CCSC1 + O=[C]c1ccccc1	339.0
C-C	C#CC1CSCCC([C]=O)C1 + phenyl radical ([c]1ccccc1)	410.3
C-H	[C]#CC1CSCCC(C(=O)c2ccccc2)C1 + hydrogen atom ([H])	555.9
C-H	C#C[C]1CSCCC(C(=O)c2ccccc2)C1 + hydrogen atom ([H])	359.2
C-H	C#CC1[CH]SCCC(C(=O)c2ccccc2)C1 + hydrogen atom ([H])	389.2
C-H	C#CC1CS[CH]CC(C(=O)c2ccccc2)C1 + hydrogen atom ([H])	385.9
C-H	C#CC1CSC[CH]C(C(=O)c2ccccc2)C1 + hydrogen atom ([H])	403.8
C-H	C#CC1CSCC[C](C(=O)c2ccccc2)C1 + hydrogen atom ([H])	368.7
C-H	C#CC1CSCCC(C(=O)c2[c]cccc2)C1 + hydrogen atom ([H])	466.6
C-H	C#CC1CSCCC(C(=O)c2c[c]ccc2)C1 + hydrogen atom ([H])	471.2
C-H	C#CC1CSCCC(C(=O)c2cc[c]cc2)C1 + hydrogen atom ([H])	471.6
C-H	C#CC1[CH]C(C(=O)c2ccccc2)CCSC1 + hydrogen atom ([H])	409.3